Calculated conformers of C=C[C@@H](N/C=C\C(C)(C)C)S(C)(=O)=O (gas phase, atoms numbered as in the SMILES, hydrogens last, from a machine-learned potential, ±0.004 eV):

conformer: shape | energy above the lowest (eV)
1: C1-C2-C3-N4 8°; C2-C3-N4-C5 -155°; C3-N4-C5-C6 -147°; C5-C6-C7-C8 3°; C2-C3-S11-C12 166° | 0.000
2: C1-C2-C3-N4 17°; C2-C3-N4-C5 62°; C3-N4-C5-C6 144°; C5-C6-C7-C8 113°; C2-C3-S11-C12 -60° | 0.052
3: C1-C2-C3-N4 -11°; C2-C3-N4-C5 -73°; C3-N4-C5-C6 -149°; C5-C6-C7-C8 126°; C2-C3-S11-C12 -57°; hydrogen bond N4-H···O14 2.28 Å | 0.060
4: C1-C2-C3-N4 146°; C2-C3-N4-C5 -63°; C3-N4-C5-C6 -148°; C5-C6-C7-C8 6°; C2-C3-S11-C12 -51°; hydrogen bond N4-H···O14 2.28 Å | 0.078
5: C1-C2-C3-N4 124°; C2-C3-N4-C5 -73°; C3-N4-C5-C6 152°; C5-C6-C7-C8 108°; C2-C3-S11-C12 175° | 0.095